Reaction enthalpies from bond strengths, calculated (isolated molecules, 298.15 K, bond dissociation enthalpies in kJ/mol, ±2 kJ/mol)

CN(CS)C(=O)Cc1ccccc1 + C (methane) → CC (ethane) + O=C(Cc1ccccc1)NCS
Broken: C-N in CN(CS)C(=O)Cc1ccccc1 376.9, C-H in C (methane) 438.0
Formed: C-C in CC (ethane) 376.5, N-H in O=C(Cc1ccccc1)NCS 454.9
ΔH = 814.9 - 831.4 = -16.5 kJ/mol

CN(C[N+](=O)[O-])C(=O)CBr + S (hydrogen sulfide) → CN(CS)C(=O)CBr + O=[NH+][O-]
Broken: C-N in CN(C[N+](=O)[O-])C(=O)CBr 227.1, S-H in S (hydrogen sulfide) 380.5
Formed: C-S in CN(CS)C(=O)CBr 286.3, N-H in O=[NH+][O-] 294.5
ΔH = 607.6 - 580.8 = 26.8 kJ/mol